## Bond dissociation enthalpies of O=CC(=O)C=CCO, calculated (gas phase, 298.15 K, ±1.9 kJ/mol)

bond: radicals formed; bond dissociation enthalpy (kJ/mol)
- C-H: O=CC(=O)C=C[CH]O + [H]; 275
- C-C: [CH]=O + O=[C]C=CCO; 302
- C-O: [CH2]C=CC(=O)C=O + [OH]; 314
- C-H: O=[C]C(=O)C=CCO + [H]; 368
- C-C: O=[C]C=O + [CH]=CCO; 403
- C-C: [CH]=CC(=O)C=O + [CH2]O; 413
- O-H: [O]CC=CC(=O)C=O + [H]; 443
- C-H: O=CC(=O)C=[C]CO + [H]; 449
- C-H: O=CC(=O)[C]=CCO + [H]; 454